Conformers (calculated, isolated molecules, atoms numbered as in the SMILES, hydrogens last, ±0.004 eV):

C#C[C@H]1C[C@@H](NS(=O)(=O)[C@@H]2CC[C@H]([Si](C)(C)C)CC2)[C@H]1N(C)C

{"conformer": "1", "shape": "C4-C5-N6-S7 -134°; C5-N6-S7-O8 -6°; N6-S7-C10-C11 68°; C12-C13-Si14-C15 -35°; C5-C20-N21-C22 167°; S7 on C10 equatorial; Si14 on C13 axial; hydrogen bond N6-H···N21 2.26 Å", "energy_above_the_lowest_ev": 0.000}
{"conformer": "2", "shape": "C4-C5-N6-S7 -136°; C5-N6-S7-O8 -146°; N6-S7-C10-C11 -60°; C12-C13-Si14-C15 175°; C5-C20-N21-C22 -71°; S7 on C10 axial; Si14 on C13 equatorial", "energy_above_the_lowest_ev": 0.015}
{"conformer": "3", "shape": "C4-C5-N6-S7 -104°; C5-N6-S7-O8 -20°; N6-S7-C10-C11 -178°; C12-C13-Si14-C15 39°; C5-C20-N21-C22 167°; S7 on C10 equatorial; Si14 on C13 axial; hydrogen bond N6-H···N21 2.22 Å", "energy_above_the_lowest_ev": 0.028}
{"conformer": "4", "shape": "C4-C5-N6-S7 -73°; C5-N6-S7-O8 2°; N6-S7-C10-C11 -173°; C12-C13-Si14-C15 62°; C5-C20-N21-C22 -68°; S7 on C10 axial; Si14 on C13 equatorial", "energy_above_the_lowest_ev": 0.053}
{"conformer": "5", "shape": "C4-C5-N6-S7 -134°; C5-N6-S7-O8 -13°; N6-S7-C10-C11 -57°; C12-C13-Si14-C15 65°; C5-C20-N21-C22 167°", "energy_above_the_lowest_ev": 0.186}

C#C[C@H]1C[C@H](CCO)[C@H](O)C1

{"conformer": "1", "shape": "C4-C5-C6-C7 -176°; C5-C6-C7-O8 75°; C6-C7-O8-H21 -177°; C5-C9-O10-H23 74°; hydrogen bond O10-H···O8 2.00 Å", "energy_above_the_lowest_ev": 0.000}
{"conformer": "2", "shape": "C4-C5-C6-C7 -172°; C5-C6-C7-O8 77°; C6-C7-O8-H21 94°; C5-C9-O10-H23 76°; hydrogen bond O10-H···O8 2.00 Å", "energy_above_the_lowest_ev": 0.051}
{"conformer": "3", "shape": "C4-C5-C6-C7 -65°; C5-C6-C7-O8 -79°; C6-C7-O8-H21 -173°; C5-C9-O10-H23 66°; hydrogen bond O10-H···O8 1.83 Å", "energy_above_the_lowest_ev": 0.063}
{"conformer": "4", "shape": "C4-C5-C6-C7 -176°; C5-C6-C7-O8 69°; C6-C7-O8-H21 9°; C5-C9-O10-H23 -171°; hydrogen bond O8-H···O10 2.04 Å", "energy_above_the_lowest_ev": 0.083}
{"conformer": "5", "shape": "C4-C5-C6-C7 -64°; C5-C6-C7-O8 -79°; C6-C7-O8-H21 69°; C5-C9-O10-H23 -169°; hydrogen bond O8-H···O10 1.86 Å", "energy_above_the_lowest_ev": 0.107}